Calculated geometry (gas phase, Å, at the energy minimum):

26
C9H13F2NO
H -2.6085 0.0315 0.1221
H -1.9674 -2.6188 0.3361
C 1.2656 1.5173 2.2207
H 0.3153 2.3552 0.5595
C -1.6567 0.5209 -0.0740
H 1.0315 -0.1729 -2.1237
H -0.6840 -0.2966 1.6650
H 0.7175 2.0747 2.9811
C 0.4702 0.3966 -1.3847
H 1.4973 -3.7077 -2.6922
H 1.5369 -0.4237 0.2986
N -0.6826 -1.6439 -0.6631
H 0.2712 1.3786 -1.8209
C 0.1035 -2.4120 -1.4621
H 2.2208 1.0698 -0.3244
C -0.8844 -0.2577 -1.1319
F 1.5952 0.3099 2.7583
C 1.2846 0.5580 -0.1047
C 0.4931 1.3425 0.9385
H -1.4605 -0.2902 -2.0624
O -1.9747 -2.2695 -0.5597
C 0.8461 -3.0994 -2.1171
C -0.8562 0.6821 1.2135
H -1.8816 1.5048 -0.4931
H -1.4280 1.2753 1.9304
F 2.4357 2.1751 1.9901

Structure: C#CN(O)[C@H]1CC[C@@H](C(F)F)CC1

35
C13H17N3OS
N 0.1950 -2.4409 -2.4408
H 0.9403 2.6105 -0.2388
O -2.7725 0.3514 -0.9914
H -1.1846 3.3989 1.7910
H 0.7383 1.7508 2.6833
H -1.8294 -0.1543 1.1561
C 2.0350 -3.5970 -1.4140
H 0.4209 0.1284 0.1381
C 0.6005 2.7737 0.7831
H -1.2311 -1.6630 -1.1708
C -0.8907 1.4172 -1.7049
C 1.3425 -3.1178 -2.5205
C 0.9629 1.5592 1.6302
C 0.1537 0.3525 1.1798
H 1.5426 -1.0808 1.9959
N -1.9619 1.5389 -0.8825
H 1.9977 -3.7342 0.7390
C -1.7580 1.7827 0.5718
C -0.0090 1.3457 -2.5257
H -1.1838 3.7903 0.0766
N -1.2628 0.6670 1.3312
C 1.5057 -3.3695 -0.1524
H 2.9587 -4.1422 -1.5432
C -0.3037 -2.2207 -1.2216
S -0.4336 -2.3624 1.5312
H 1.7245 -3.2870 -3.5192
H 1.1134 3.6619 1.1536
C -0.9064 3.0274 0.8038
H 0.7913 1.2572 -3.2162
H -2.7725 1.9762 0.9169
H 2.0294 1.3424 1.5466
C 0.3098 -2.6632 -0.0474
H -3.5147 0.6541 -1.5222
H 0.1781 -0.6875 3.0591
C 0.4743 -0.8659 2.0243

Structure: C#CN(O)[C@@H]1CCC[C@@H](CSc2cccnc2)N1

35
C13H17N3OS
C -1.5214 1.9666 -0.7821
H -0.9287 -2.6469 0.1389
H -2.6349 -1.0749 -0.5581
H -1.8734 0.9115 1.6201
C -2.4499 0.0572 1.2568
H -2.8335 -1.9865 1.8040
C 2.5764 2.4096 -1.7634
H -2.4226 -0.9584 3.1632
H -0.5584 -2.5391 2.5681
C -0.3283 -1.8236 0.5454
S 2.3763 -1.0956 1.0302
H -0.0667 -0.8547 2.4371
C -0.8603 2.9349 -0.5010
C 2.4117 0.2249 -0.1456
C 1.1275 -2.2306 0.3582
H 1.3194 -3.1621 0.8919
H 2.6489 1.0394 -3.4164
C -2.0301 -0.2543 -0.1675
N -2.2751 0.8674 -1.0724
H 2.6363 3.2956 -2.3816
C -0.7214 -1.6164 2.0063
N -0.6270 -0.6505 -0.2768
C 2.4045 1.5355 0.3332
C -2.1772 -1.1715 2.1231
H 2.5361 -0.9653 -1.9396
N 2.4978 2.6135 -0.4484
H -3.5048 0.3303 1.2802
O -2.0019 0.4347 -2.4064
H -1.1309 0.0099 -2.3253
H 2.3184 1.7149 1.3981
H -0.0643 0.1298 0.0583
C 2.5120 0.0313 -1.5218
C 2.5804 1.1444 -2.3434
H -0.2665 3.7829 -0.2662
H 1.3317 -2.4041 -0.6970

Structure: C#CN(O)[C@@H]1CCC[C@H](CSc2cccnc2)N1

27
C12H13NO
H -1.1659 2.6387 1.7278
C 1.2101 -1.5634 -0.4839
O -1.4105 -0.3849 -2.1095
C 2.7155 0.6640 0.1420
C -2.8734 -1.4446 -0.7255
C 0.6924 1.9634 0.8673
H 4.4147 -0.4763 -0.4945
C -1.5282 0.9311 0.4570
H 1.3564 2.4178 1.6038
C -0.6827 1.6988 1.4615
H -1.5525 1.4724 -0.4906
H -2.5561 0.8170 0.8008
C 0.5714 -0.4211 0.0073
C -4.0218 -1.7580 -0.5338
H -0.5814 1.1169 2.3819
H -1.1461 -1.0845 1.0807
H 3.3033 1.5377 0.3943
C 3.3426 -0.4670 -0.3570
N -1.5601 -1.1595 -0.9107
H 0.6117 -2.4330 -0.7213
C -0.9292 -0.4474 0.2177
H -5.0297 -2.0483 -0.3786
H -0.7479 -0.8855 -2.5953
H 0.5922 2.6838 0.0499
H 3.0605 -2.4831 -1.0516
C 1.3315 0.7061 0.3313
C 2.5836 -1.5911 -0.6708

Structure: C#CN(O)[C@@H]1CCCc2ccccc21

36
C14H14N2O5S
H -3.3518 -0.3070 -2.1000
O 0.5186 2.2415 -4.5809
H 0.3139 3.1620 -4.7613
C 1.3626 0.1945 1.9795
C -2.6634 0.2414 -2.7445
O -2.4357 -0.4666 -3.9651
H -1.3452 -0.0398 3.4795
H 2.6799 -2.2591 3.0282
C -1.3867 0.5170 -2.0048
C -1.5254 -3.1723 0.9741
H 2.9338 2.0224 -0.3975
H 0.9063 -2.4966 3.2172
C 1.8003 -2.0356 3.6251
N -0.7242 -0.9768 1.9914
N -0.6397 1.7784 -3.9120
C 2.3547 0.9884 1.3722
H -1.9836 -0.5328 -0.2664
O 0.3825 0.0037 4.4024
C -1.1985 0.0431 -0.7363
H -2.0451 -1.3148 -3.7416
H 3.2361 1.2448 1.9407
C 0.9998 1.1002 -0.6390
H -1.0613 1.0624 -4.4934
H 1.9557 -2.3341 4.6601
C 2.1762 1.4178 0.0824
C -1.1780 -2.1084 1.4267
H -3.1408 1.1736 -3.0432
H -1.8400 -4.1015 0.5708
C 0.8047 1.5683 -1.9602
H 1.5761 2.1505 -2.4402
S 1.5888 -0.2853 3.6695
O -1.7497 -0.2107 2.6119
O 2.8219 0.2956 4.1101
C -0.0039 0.3103 -0.0194
C 0.2166 -0.1586 1.2972
C -0.3558 1.2842 -2.6333

Structure: C#CN(O)c1c(S(C)(=O)=O)ccc2cc(NO)c(CO)cc12

17
C6H7N3O
C 0.2830 0.5887 -2.6273
N -1.0848 1.2592 0.5305
N 0.0895 -0.5459 -0.0034
H 0.5907 -1.1962 -0.5814
N -0.7178 0.8882 -1.7769
C -0.7437 0.5609 1.6833
C 0.5831 -1.6170 2.2242
C 1.1401 0.2253 -3.3932
H 0.1867 -2.6009 1.9730
H -1.0433 0.9093 2.6552
H -1.4002 2.4619 -1.0082
C -0.5645 0.5556 -0.4325
O -1.2182 2.2082 -1.9336
C -0.0209 -0.5524 1.3835
H 1.6673 -1.6497 2.1134
H 0.3585 -1.4209 3.2694
H 1.8944 -0.0743 -4.0761

Structure: C#CN(O)c1ncc(C)[nH]1